# Electron affinities of radicals (calculated, gas phase, 298.15 K, from a machine-learned potential, ±0.02 eV)

| radical | anion | electron affinity (eV) |
| --- | --- | --- |
| CC([CH]C#N)c1ccccc1 | CC([CH-]C#N)c1ccccc1 | 1.616 |
| [CH2]C(=O)OCN=CCCc1ccccc1 | [CH2-]C(=O)OCN=CCCc1ccccc1 | 2.155 |